Conformers (calculated, gas phase, atoms numbered as in the SMILES, hydrogens last, from a machine-learned potential, ±0.4 kJ/mol)

C#CC/C=C\[C@@H]1C[C@@H]1CN

| conformer | shape | relative energy (kJ/mol) |
| --- | --- | --- |
| 1 | C2-C3-C4-C5 -115°; C4-C5-C6-C7 176°; C7-C8-C9-N10 -156°; C8-C9-N10-H22 -176° | 0.00 |
| 2 | C2-C3-C4-C5 -105°; C4-C5-C6-C7 -178°; C7-C8-C9-N10 -150°; C8-C9-N10-H22 56° | 0.05 |
| 3 | C2-C3-C4-C5 -98°; C4-C5-C6-C7 -176°; C7-C8-C9-N10 -156°; C8-C9-N10-H22 61° | 0.28 |
| 4 | C2-C3-C4-C5 123°; C4-C5-C6-C7 -156°; C7-C8-C9-N10 -146°; C8-C9-N10-H22 56° | 2.31 |
| 5 | C2-C3-C4-C5 -124°; C4-C5-C6-C7 148°; C7-C8-C9-N10 89°; C8-C9-N10-H22 180° | 6.00 |

C#CC/C=C\[C@@H]1C[C@H]1CN

| conformer | shape | relative energy (kJ/mol) |
| --- | --- | --- |
| 1 | C2-C3-C4-C5 -72°; C4-C5-C6-C7 -154°; C7-C8-C9-N10 149°; C8-C9-N10-H22 -51° | 0.00 |
| 2 | C2-C3-C4-C5 -103°; C4-C5-C6-C7 133°; C7-C8-C9-N10 151°; C8-C9-N10-H22 59° | 3.72 |
| 3 | C2-C3-C4-C5 70°; C4-C5-C6-C7 139°; C7-C8-C9-N10 155°; C8-C9-N10-H22 172° | 4.21 |
| 4 | C2-C3-C4-C5 120°; C4-C5-C6-C7 -151°; C7-C8-C9-N10 148°; C8-C9-N10-H22 60° | 6.79 |
| 5 | C2-C3-C4-C5 106°; C4-C5-C6-C7 127°; C7-C8-C9-N10 151°; C8-C9-N10-H22 173° | 7.08 |